Geometry and vibrations, computed (gas phase, Å, at the energy minimum)

CC(=O)Oc1cc(=O)cco1, C7H6O4

17
CC(=O)Oc1cc(=O)cco1
O -0.892 -0.875 0.281
H -1.108 -3.357 1.085
C -0.246 0.160 -0.320
C -0.640 1.436 -0.220
C 1.481 0.658 -1.761
C -1.018 -2.609 1.869
C -0.232 -1.448 1.356
O -0.241 3.657 -0.920
C 0.069 2.477 -0.959
H 1.786 2.655 -2.324
O 0.777 -0.278 -1.070
H -0.517 -3.027 2.734
H -2.021 -2.282 2.132
H 2.287 0.204 -2.312
O 0.803 -1.025 1.769
C 1.190 1.964 -1.748
H -1.479 1.692 0.407

Harmonic vibrations (cm^-1): 50, 65, 96, 102, 162, 245, 316, 380, 411, 491, 517, 542, 582, 614, 711, 726, 793, 827, 860, 892, 952, 959, 964, 1028, 1064, 1072, 1207, 1224, 1248, 1269, 1402, 1414, 1434, 1480, 1486, 1639, 1701, 1736, 1852, 3070, 3145, 3189, 3227, 3240, 3250
Zero-point energy: 3.325 eV
Entropy at 298.15 K (vibrations below 60 cm^-1 counted as 60): 415.1 J/(mol K)
Rotational constants (GHz): 2.741, 0.673, 0.602

CC[C@@H]1O[C@@H]1S, C4H8OS

14
CC[C@@H]1O[C@@H]1S
H -2.600 -0.356 0.363
H 0.203 0.414 -2.224
C 1.691 -0.152 -0.486
H -0.783 1.087 -0.603
C -0.661 0.612 0.369
H -1.440 -1.090 1.464
H -1.292 -1.356 -0.272
S 1.296 -0.354 -2.209
H 2.517 -0.811 -0.239
C 0.777 0.251 0.583
H 1.003 -0.131 1.576
O 1.785 1.149 0.079
C -1.552 -0.620 0.487
H -0.943 1.358 1.113

Harmonic vibrations (cm^-1): 65, 124, 198, 234, 271, 364, 453, 501, 660, 763, 816, 904, 931, 955, 1047, 1073, 1098, 1163, 1186, 1273, 1294, 1343, 1376, 1419, 1481, 1502, 1509, 1520, 2730, 3041, 3056, 3093, 3108, 3121, 3128, 3135
Zero-point energy: 3.095 eV
Entropy at 298.15 K (vibrations below 60 cm^-1 counted as 60): 353.7 J/(mol K)
Rotational constants (GHz): 4.155, 2.088, 1.566

CO[C@@](O)(CCO)CC(F)(F)F, C6H11F3O3

23
CO[C@@](O)(CCO)CC(F)(F)F
H -0.418 1.595 -1.212
H 2.009 1.011 1.289
O 1.143 -0.647 0.620
F -0.883 -2.299 1.603
H -0.042 2.327 1.194
C -1.218 -0.092 0.789
H 1.279 1.112 -1.267
H 0.379 -2.135 -2.678
C -1.819 -1.418 1.190
H 1.656 -1.382 -1.701
O -0.317 -1.042 -1.140
C 0.769 2.236 0.465
C 0.024 -0.164 -0.102
O 1.994 1.957 1.109
H -2.003 0.466 0.282
H -0.963 0.428 1.709
F -2.656 -1.244 2.222
C 0.414 1.220 -0.613
H 0.906 -1.498 1.000
H 0.886 3.212 -0.002
F -2.512 -2.007 0.223
H 0.700 -0.401 -2.840
C 0.671 -1.237 -2.142

Harmonic vibrations (cm^-1): 30, 48, 102, 121, 153, 181, 215, 216, 249, 309, 333, 356, 384, 410, 453, 488, 516, 534, 545, 548, 644, 691, 786, 849, 885, 896, 946, 1016, 1026, 1092, 1114, 1120, 1163, 1178, 1184, 1194, 1233, 1254, 1288, 1305, 1342, 1361, 1391, 1397, 1449, 1462, 1472, 1474, 1479, 1513, 1522, 1533, 3005, 3038, 3055, 3092, 3095, 3111, 3117, 3152, 3153, 3789, 3815
Zero-point energy: 4.952 eV
Entropy at 298.15 K (vibrations below 60 cm^-1 counted as 60): 462.4 J/(mol K)
Rotational constants (GHz): 1.302, 0.630, 0.518